## Isomers (computed, isolated molecules, 298.15 K)

### C8H11F5O2 (±0.2 kcal/mol)

isomer	relative enthalpy (kcal/mol)
OCC[C@@]1(C(F)F)C[C@@H](C(F)(F)F)CO1	0.0
OCC[C@@]1(C(F)F)C[C@H](C(F)(F)F)CO1	0.0

### C7H12O3S (±0.2 kcal/mol)

isomer	relative enthalpy (kcal/mol)
CS(=O)(=O)[C@@H]1CC[C@H]1[C@H]1CO1	0.7
CS(=O)(=O)[C@@H]1CC[C@@H]1[C@H]1CO1	2.3
CS(=O)(=O)[C@@H]1CC[C@H]1[C@@H]1CO1	0.0
CS(=O)(=O)[C@@H]1CC[C@@H]1[C@@H]1CO1	3.7

### C11H12N2O (±0.2 kcal/mol)

isomer	relative enthalpy (kcal/mol)
C=C[C@@H](C=O)N/C=C\c1ccncc1	1.9
C=C[C@@H](C=O)N/C=C/c1ccncc1	0.0

### C8H9N (±0.4 kcal/mol)

isomer	relative enthalpy (kcal/mol)
C=CCC=C=CCC#N	46.4
C=C(C)c1ccncc1	0.0
C#CC/C=C(\C)CC#N	44.4

### C13H24 (±0.2 kcal/mol)

isomer	relative enthalpy (kcal/mol)
C=C[C@H](C[C@H](C=C)C(C)C)C(C)C	1.8
C=C[C@@H](C[C@H](C=C)C(C)C)C(C)C	0.0

### C8H10N2OS (±0.5 kcal/mol)

isomer	relative enthalpy (kcal/mol)
C=Cc1c(S)c[nH]c1NC(C)=O	0.0
N#C[C@@](N)(CO)Cc1cccs1	9.8
C[S@@](=O)[C@@H]1N[C@H]1c1ccncc1	41.3

### C8H15BrN2O3S (±0.2 kcal/mol)

isomer	relative enthalpy (kcal/mol)
C[C@@]1(Br)C[C@@H](S(N)(=O)=O)CC[C@H]1/C=N/O	1.7
C[C@@]1(Br)C[C@H](S(N)(=O)=O)CC[C@@H]1/C=N/O	3.6
C[C@@]1(Br)C[C@@H](S(N)(=O)=O)CC[C@@H]1/C=N\O	0.0
C[C@@]1(Br)C[C@@H](S(N)(=O)=O)CC[C@H]1/C=N\O	2.0

### C5H6FNO2 (±0.19 kcal/mol)

isomer	relative enthalpy (kcal/mol)
O=[N+]([O-])/C=C/C=C\CF	2.4
O=[N+]([O-])/C=C\C=C/CF	4.9
O=[N+]([O-])/C=C/C=C/CF	0.0
O=[N+]([O-])/C=C\C=C\CF	2.8